Computed effects of one substituent (gas phase, 298.15 K, ±2 kJ/mol)

Bond dissociation enthalpy

substituent,molecule,product,bond dissociation enthalpy (kJ/mol)
ethynyl,C#CCN(C)C(=O)CS(C)(=O)=O,C#C[CH]N(C)C(=O)CS(C)(=O)=O + [H],346
formyl,CN(CC=O)C(=O)CS(C)(=O)=O,CN([CH]C=O)C(=O)CS(C)(=O)=O + [H],352
vinyl,C=CCN(C)C(=O)CS(C)(=O)=O,C=C[CH]N(C)C(=O)CS(C)(=O)=O + [H],355
cyano,CN(CC#N)C(=O)CS(C)(=O)=O,CN([CH]C#N)C(=O)CS(C)(=O)=O + [H],355
phenyl,CN(Cc1ccccc1)C(=O)CS(C)(=O)=O,CN([CH]c1ccccc1)C(=O)CS(C)(=O)=O + [H],363
methoxycarbonyl,COC(=O)CN(C)C(=O)CS(C)(=O)=O,COC(=O)[CH]N(C)C(=O)CS(C)(=O)=O + [H],375
amino,CN(CN)C(=O)CS(C)(=O)=O,CN([CH]N)C(=O)CS(C)(=O)=O + [H],376
carboxy,CN(CC(=O)O)C(=O)CS(C)(=O)=O,CN([CH]C(=O)O)C(=O)CS(C)(=O)=O + [H],378
acetyl,CC(=O)CN(C)C(=O)CS(C)(=O)=O,CC(=O)[CH]N(C)C(=O)CS(C)(=O)=O + [H],382
dimethylamino,CN(C)CN(C)C(=O)CS(C)(=O)=O,CN(C)[CH]N(C)C(=O)CS(C)(=O)=O + [H],383
mercapto,CN(CS)C(=O)CS(C)(=O)=O,CN([CH]S)C(=O)CS(C)(=O)=O + [H],386
methylthio,CSCN(C)C(=O)CS(C)(=O)=O,CS[CH]N(C)C(=O)CS(C)(=O)=O + [H],387
cyclopropyl,CN(CC1CC1)C(=O)CS(C)(=O)=O,CN([CH]C1CC1)C(=O)CS(C)(=O)=O + [H],390
H,CN(C)C(=O)CS(C)(=O)=O,[CH2]N(C)C(=O)CS(C)(=O)=O + [H],390
carbamoyl,CN(CC(N)=O)C(=O)CS(C)(=O)=O,CN([CH]C(N)=O)C(=O)CS(C)(=O)=O + [H],390
hydroxy,CN(CO)C(=O)CS(C)(=O)=O,CN([CH]O)C(=O)CS(C)(=O)=O + [H],392
cyclobutyl,CN(CC1CCC1)C(=O)CS(C)(=O)=O,CN([CH]C1CCC1)C(=O)CS(C)(=O)=O + [H],393
methyl,CCN(C)C(=O)CS(C)(=O)=O,C[CH]N(C)C(=O)CS(C)(=O)=O + [H],393
methoxy,COCN(C)C(=O)CS(C)(=O)=O,CO[CH]N(C)C(=O)CS(C)(=O)=O + [H],394
isopropyl,CC(C)CN(C)C(=O)CS(C)(=O)=O,CC(C)[CH]N(C)C(=O)CS(C)(=O)=O + [H],398
ethyl,CCCN(C)C(=O)CS(C)(=O)=O,CC[CH]N(C)C(=O)CS(C)(=O)=O + [H],398
benzyl,CN(CCc1ccccc1)C(=O)CS(C)(=O)=O,CN([CH]Cc1ccccc1)C(=O)CS(C)(=O)=O + [H],400
aminomethyl,CN(CCN)C(=O)CS(C)(=O)=O,CN([CH]CN)C(=O)CS(C)(=O)=O + [H],402
chloro,CN(CCl)C(=O)CS(C)(=O)=O,CN([CH]Cl)C(=O)CS(C)(=O)=O + [H],402
acetamido,CC(=O)NCN(C)C(=O)CS(C)(=O)=O,CC(=O)N[CH]N(C)C(=O)CS(C)(=O)=O + [H],402
hydroxymethyl,CN(CCO)C(=O)CS(C)(=O)=O,CN([CH]CO)C(=O)CS(C)(=O)=O + [H],402
trifluoromethyl,CN(CC(F)(F)F)C(=O)CS(C)(=O)=O,CN([CH]C(F)(F)F)C(=O)CS(C)(=O)=O + [H],404
nitro,CN(C[N+](=O)[O-])C(=O)CS(C)(=O)=O,CN([CH][N+](=O)[O-])C(=O)CS(C)(=O)=O + [H],408
methylsulfonyl,CN(CS(C)(=O)=O)C(=O)CS(C)(=O)=O,CN([CH]S(C)(=O)=O)C(=O)CS(C)(=O)=O + [H],409
bromo,CN(CBr)C(=O)CS(C)(=O)=O,CN([CH]Br)C(=O)CS(C)(=O)=O + [H],409
acetoxy,CC(=O)OCN(C)C(=O)CS(C)(=O)=O,CC(=O)O[CH]N(C)C(=O)CS(C)(=O)=O + [H],410
fluoro,CN(CF)C(=O)CS(C)(=O)=O,CN([CH]F)C(=O)CS(C)(=O)=O + [H],416
tert-butyl,CN(CC(C)(C)C)C(=O)CS(C)(=O)=O,CN([CH]C(C)(C)C)C(=O)CS(C)(=O)=O + [H],418

substituent	molecule	product	bond dissociation enthalpy (kJ/mol)
dihydroxyboryl	C=CC(=C)B(O)O	[CH]=CC(=C)B(O)O + [H]	454
acetamido	C=CC(=C)NC(C)=O	[CH]=CC(=C)NC(C)=O + [H]	459
2-furyl	C=CC(=C)c1ccco1	[CH]=CC(=C)c1ccco1 + [H]	461
fluoromethyl	C=CC(=C)CF	[CH]=CC(=C)CF + [H]	463
methylsulfinyl	C=CC(=C)S(C)=O	[CH]=CC(=C)S(C)=O + [H]	463
aminomethyl	C=CC(=C)CN	[CH]=CC(=C)CN + [H]	463
4-cyanophenyl	C=CC(=C)c1ccc(C#N)cc1	[CH]=CC(=C)c1ccc(C#N)cc1 + [H]	464
dimethylphosphino	C=CC(=C)P(C)C	[CH]=CC(=C)P(C)C + [H]	464
4-nitrophenyl	C=CC(=C)c1ccc([N+](=O)[O-])cc1	[CH]=CC(=C)c1ccc([N+](=O)[O-])cc1 + [H]	464
4-fluorophenyl	C=CC(=C)c1ccc(F)cc1	[CH]=CC(=C)c1ccc(F)cc1 + [H]	464
4-pyridyl	C=CC(=C)c1ccncc1	[CH]=CC(=C)c1ccncc1 + [H]	464
cyanomethyl	C=CC(=C)CC#N	[CH]=CC(=C)CC#N + [H]	464
4-(trifluoromethyl)phenyl	C=CC(=C)c1ccc(C(F)(F)F)cc1	[CH]=CC(=C)c1ccc(C(F)(F)F)cc1 + [H]	464
acetyl	C=CC(=C)C(C)=O	[CH]=CC(=C)C(C)=O + [H]	464
phenyl	C=CC(=C)c1ccccc1	[CH]=CC(=C)c1ccccc1 + [H]	464
mercapto	C=CC(=C)S	[CH]=CC(=C)S + [H]	464
benzyl	C=CC(=C)Cc1ccccc1	[CH]=CC(=C)Cc1ccccc1 + [H]	464
allyl	C=CCC(=C)C=C	[CH]=CC(=C)CC=C + [H]	464
cyclobutyl	C=CC(=C)C1CCC1	[CH]=CC(=C)C1CCC1 + [H]	464
oxiranyl	C=CC(=C)C1CO1	[CH]=CC(=C)C1CO1 + [H]	464
silyl	C=CC(=C)[SiH3]	[CH]=CC(=C)[SiH3] + [H]	464
formyl	C=CC(=C)C=O	[CH]=CC(=C)C=O + [H]	465
4-aminophenyl	C=CC(=C)c1ccc(N)cc1	[CH]=CC(=C)c1ccc(N)cc1 + [H]	465
methoxycarbonyl	C=CC(=C)C(=O)OC	[CH]=CC(=C)C(=O)OC + [H]	465
4-methoxyphenyl	C=CC(=C)c1ccc(OC)cc1	[CH]=CC(=C)c1ccc(OC)cc1 + [H]	465
carboxy	C=CC(=C)C(=O)O	[CH]=CC(=C)C(=O)O + [H]	465
difluoromethyl	C=CC(=C)C(F)F	[CH]=CC(=C)C(F)F + [H]	466
chloromethyl	C=CC(=C)CCl	[CH]=CC(=C)CCl + [H]	466
carbamoyl	C=CC(=C)C(N)=O	[CH]=CC(=C)C(N)=O + [H]	467
dimethylamino	C=CC(=C)N(C)C	[CH]=CC(=C)N(C)C + [H]	467
vinyl	C=CC(=C)C=C	[CH]=CC(=C)C=C + [H]	467
acetoxy	C=CC(=C)OC(C)=O	[CH]=CC(=C)OC(C)=O + [H]	467
nitro	C=CC(=C)[N+](=O)[O-]	[CH]=CC(=C)[N+](=O)[O-] + [H]	467
H	1,3-butadiene (C=CC=C)	[CH]=CC=C + [H]	468
2-thienyl	C=CC(=C)c1cccs1	[CH]=CC(=C)c1cccs1 + [H]	468
methoxy	C=CC(=C)OC	[CH]=CC(=C)OC + [H]	470
phenoxy	C=CC(=C)Oc1ccccc1	[CH]=CC(=C)Oc1ccccc1 + [H]	470
bromo	C=CC(=C)Br	[CH]=CC(=C)Br + [H]	471
propynyl	C=CC(=C)C#CC	[CH]=CC(=C)C#CC + [H]	471
fluoro	C=CC(=C)F	[CH]=CC(=C)F + [H]	472

Deprotonation enthalpy

substituent,molecule,product,deprotonation enthalpy (kJ/mol)
nitro,NCC(=O)c1cccc([N+](=O)[O-])c1,N[CH-]C(=O)c1cccc([N+](=O)[O-])c1,1450
cyano,N#Cc1cccc(C(=O)CN)c1,N#Cc1cccc(C(=O)[CH-]N)c1,1452
methylsulfonyl,CS(=O)(=O)c1cccc(C(=O)CN)c1,CS(=O)(=O)c1cccc(C(=O)[CH-]N)c1,1455
trifluoromethyl,NCC(=O)c1cccc(C(F)(F)F)c1,N[CH-]C(=O)c1cccc(C(F)(F)F)c1,1465
formyl,NCC(=O)c1cccc(C=O)c1,N[CH-]C(=O)c1cccc(C=O)c1,1466
carbamoyl,NCC(=O)c1cccc(C(N)=O)c1,N[CH-]C(=O)c1cccc(C(N)=O)c1,1468
acetyl,CC(=O)c1cccc(C(=O)CN)c1,CC(=O)c1cccc(C(=O)[CH-]N)c1,1470
carboxy,NCC(=O)c1cccc(C(=O)O)c1,N[CH-]C(=O)c1cccc(C(=O)O)c1,1473
bromo,NCC(=O)c1cccc(Br)c1,N[CH-]C(=O)c1cccc(Br)c1,1474
chloro,NCC(=O)c1cccc(Cl)c1,N[CH-]C(=O)c1cccc(Cl)c1,1475
acetoxy,CC(=O)Oc1cccc(C(=O)CN)c1,CC(=O)Oc1cccc(C(=O)[CH-]N)c1,1478
methoxycarbonyl,COC(=O)c1cccc(C(=O)CN)c1,COC(=O)c1cccc(C(=O)[CH-]N)c1,1478
fluoro,NCC(=O)c1cccc(F)c1,N[CH-]C(=O)c1cccc(F)c1,1480
acetamido,CC(=O)Nc1cccc(C(=O)CN)c1,CC(=O)Nc1cccc(C(=O)[CH-]N)c1,1481
ethynyl,C#Cc1cccc(C(=O)CN)c1,C#Cc1cccc(C(=O)[CH-]N)c1,1482
hydroxymethyl,NCC(=O)c1cccc(CO)c1,N[CH-]C(=O)c1cccc(CO)c1,1484
mercapto,NCC(=O)c1cccc(S)c1,N[CH-]C(=O)c1cccc(S)c1,1485
methylthio,CSc1cccc(C(=O)CN)c1,CSc1cccc(C(=O)[CH-]N)c1,1486
phenyl,NCC(=O)c1cccc(-c2ccccc2)c1,N[CH-]C(=O)c1cccc(-c2ccccc2)c1,1488
aminomethyl,NCC(=O)c1cccc(CN)c1,N[CH-]C(=O)c1cccc(CN)c1,1490
vinyl,C=Cc1cccc(C(=O)CN)c1,C=Cc1cccc(C(=O)[CH-]N)c1,1490
benzyl,NCC(=O)c1cccc(Cc2ccccc2)c1,N[CH-]C(=O)c1cccc(Cc2ccccc2)c1,1492
methoxy,COc1cccc(C(=O)CN)c1,COc1cccc(C(=O)[CH-]N)c1,1494
hydroxy,NCC(=O)c1cccc(O)c1,N[CH-]C(=O)c1cccc(O)c1,1495
cyclopropyl,NCC(=O)c1cccc(C2CC2)c1,N[CH-]C(=O)c1cccc(C2CC2)c1,1497
H,NCC(=O)c1ccccc1,N[CH-]C(=O)c1ccccc1,1498
tert-butyl,CC(C)(C)c1cccc(C(=O)CN)c1,CC(C)(C)c1cccc(C(=O)[CH-]N)c1,1498
ethyl,CCc1cccc(C(=O)CN)c1,CCc1cccc(C(=O)[CH-]N)c1,1499
isopropyl,CC(C)c1cccc(C(=O)CN)c1,CC(C)c1cccc(C(=O)[CH-]N)c1,1499
methyl,Cc1cccc(C(=O)CN)c1,Cc1cccc(C(=O)[CH-]N)c1,1500
amino,NCC(=O)c1cccc(N)c1,N[CH-]C(=O)c1cccc(N)c1,1502
dimethylamino,CN(C)c1cccc(C(=O)CN)c1,CN(C)c1cccc(C(=O)[CH-]N)c1,1504